## Enthalpies of isomers, computed (isolated molecules, 298.15 K)

### C14H10BrN (±0.7 kcal/mol)

isomer	enthalpy above the lowest of these (kcal/mol)
Brc1cccc2cc(-c3ccccc3)[nH]c12	0.0
Brc1ccc2c(-c3ccccc3)c[nH]c2c1	3.0
Brc1cc2cccc(-c3ccccc3)c2[nH]1	4.3
Brc1c[nH]c2cc(-c3ccccc3)ccc12	4.9
N#Cc1ccc([C@@H](Br)c2ccccc2)cc1	13.1

### C8H13F3N2O2 (±0.2 kcal/mol)

isomer	enthalpy above the lowest of these (kcal/mol)
NC[C@@H]1C[C@H]2CNO[C@@]2(OC(F)(F)F)C1	0.0
NC[C@@H]1C[C@@H]2CNO[C@]2(OC(F)(F)F)C1	1.0
NC[C@@H]1C[C@H]2CNO[C@]2(OC(F)(F)F)C1	13.8
NC[C@@H]1C[C@@H]2CNO[C@@]2(OC(F)(F)F)C1	13.9

### C12H21N5S (±0.3 kcal/mol)

isomer	enthalpy above the lowest of these (kcal/mol)
C1CC[C@@H]2NCN(CCCc3nnns3)C[C@H]2C1	0.0
C1CC[C@@H]2NCN(CCCc3nnns3)C[C@@H]2C1	1.4

### C5H8F2O (±0.18 kcal/mol)

isomer	enthalpy above the lowest of these (kcal/mol)
C/C(=C\C(F)F)CO	0.0
C/C(=C/C(F)F)CO	0.2

### C5H6F3NO (±0.5 kcal/mol)

isomer	enthalpy above the lowest of these (kcal/mol)
NC(=O)/C=C/CC(F)(F)F	0.0
N/C=C/C=C\OC(F)(F)F	27.2
CO/N=C/C=C/C(F)(F)F	60.9

### C9H6ClF3O (±0.6 kcal/mol)

isomer	enthalpy above the lowest of these (kcal/mol)
O=C(CCl)c1cccc(C(F)(F)F)c1	0.0
FC(F)(F)O/C=C\c1ccc(Cl)cc1	10.6

### C6H7NO2 (±0.4 kcal/mol)

isomer	enthalpy above the lowest of these (kcal/mol)
COC(=O)c1cc[nH]c1	0.0
OCc1ccncc1O	8.0
COc1ccc(C=O)[nH]1	17.6
N#CC[C@@H](C=O)CC=O	20.5
CC(=O)CO/C=C\C#N	30.9

### C14H18O2 (±0.7 kcal/mol)

isomer	enthalpy above the lowest of these (kcal/mol)
O=C(O)[C@@H]1CCCC[C@H]1Cc1ccccc1	0.0
CC(=O)O[C@@H]1CCCC[C@H]1c1ccccc1	5.5
Cc1ccc([C@@H]2COC(=O)[C@H]2C(C)C)cc1	10.0
COC(=O)[C@@H]1CCCC[C@H]1c1ccccc1	10.5
Cc1ccc([C@@H]2C(=O)OC[C@H]2C(C)C)cc1	11.2